Calculated acidities of C=NOC(=O)CS(C)(=O)=O (isolated molecules, 298.15 K, from a machine-learned potential, ±2 kJ/mol)

ion formed: atom, deprotonation enthalpy (kJ/mol)
C=NOC(=O)[CH-]S(C)(=O)=O: C, 1412
C=NOC(=O)CS([CH2-])(=O)=O: C, 1505